# Geometry (computed, gas phase, Å, at the energy minimum)

## COC(=O)C/C(=N/CBr)OC, C6H10BrNO3

21
COC(=O)C/C(=N/CBr)OC
O 1.463 -0.135 1.171
C 2.459 -2.207 -0.090
C 1.121 -0.328 -0.112
H 0.382 1.654 -0.565
Br 4.278 -1.479 0.087
N 1.594 -1.303 -0.781
H -4.005 1.151 -1.910
H -3.708 -0.384 -1.047
H 1.299 1.917 1.466
H -3.755 1.137 -0.141
C 0.173 0.610 -0.802
H 1.341 0.879 2.898
C -3.483 0.678 -1.088
H 2.591 -3.109 -0.673
O -2.088 0.878 -1.354
O -1.644 -0.281 0.517
H 2.147 -2.428 0.927
C -1.269 0.332 -0.449
C 0.945 0.981 1.894
H 0.303 0.483 -1.872
H -0.141 0.952 1.924

Rotational constants (GHz): 2.247, 0.291, 0.275

## COC(=O)C/C(=N\CBr)OC, C6H10BrNO3

21
COC(=O)C/C(=N\CBr)OC
C -1.530 1.895 0.524
H 1.984 1.545 2.186
H -0.748 0.463 -1.562
C 0.081 0.037 -0.995
O -0.343 -2.256 -1.246
C 0.557 1.015 0.040
O -0.810 -1.362 0.760
C 2.445 1.746 1.222
H 0.885 -0.181 -1.692
H -0.220 -3.827 0.103
H 3.501 1.503 1.238
H -1.859 -3.419 -0.431
C -0.823 -3.510 -0.743
Br -2.058 2.874 -1.110
H 2.288 2.791 0.966
H -1.993 2.461 1.321
C -0.400 -1.250 -0.367
N -0.116 1.867 0.700
H -1.993 0.915 0.434
O 1.878 0.899 0.219
H -0.727 -4.208 -1.567

Rotational constants (GHz): 0.928, 0.454, 0.339

## CC(=O)N(CN)C(=O)O, C4H8N2O3

17
CC(=O)N(CN)C(=O)O
H -2.035 -0.658 -1.352
H -2.172 0.504 -0.034
H 0.586 -1.883 0.889
N 0.493 -0.116 -0.177
C -1.776 0.351 -1.036
N -0.204 -0.481 2.162
H -0.791 0.341 2.183
H -1.043 -1.355 0.485
H -2.221 1.063 -1.721
C -0.285 0.554 -1.089
C -0.076 -1.025 0.845
O 2.504 -0.477 0.824
O 2.464 0.855 -0.956
C 1.904 0.070 -0.062
H 1.752 1.195 -1.556
H 0.706 -0.242 2.531
O 0.195 1.303 -1.936

Rotational constants (GHz): 1.970, 1.730, 0.984

## O=C(Nc1nnsn1)N[C@H]1CCCCC[C@H](/C=N/O)C1, C11H18N6O2S

38
O=C(Nc1nnsn1)N[C@H]1CCCCC[C@H](/C=N/O)C1
H -3.238 0.176 0.218
O 1.641 -3.004 -0.788
N -0.639 0.180 -2.567
H -0.122 -0.799 3.160
O -1.047 -0.151 -3.866
H -0.717 -2.168 -0.299
H 0.772 1.361 1.223
N 2.521 -1.219 -1.870
H -2.171 -0.165 2.405
C 2.364 0.080 -2.274
H 1.105 1.588 2.902
H -0.274 0.601 -0.244
H -1.026 2.643 2.094
C -0.977 1.621 2.479
H 1.801 -0.010 0.134
S 2.026 2.400 -2.420
H -2.331 -0.834 -1.998
H -1.103 1.702 3.562
C -2.304 0.702 0.439
H 2.602 -1.875 -2.632
C -0.803 -1.376 0.446
N 1.610 -0.990 0.279
C -1.153 -0.041 -0.246
H 0.737 -2.368 1.531
C -1.452 -0.267 -1.695
N 2.301 0.332 -3.626
H -2.394 1.696 -0.006
C 0.433 1.069 2.218
C 0.611 -0.444 2.432
C -2.173 0.829 1.954
N 2.116 1.590 -3.851
H -0.319 0.175 -4.404
C 0.534 -1.349 1.201
H -3.077 1.315 2.326
H 1.592 -0.621 2.875
N 2.268 1.116 -1.464
C 1.887 -1.816 -0.757
H -1.598 -1.682 1.128

Rotational constants (GHz): 0.441, 0.251, 0.235